Bonds broken and formed, computed (gas phase, 298.15 K, bond dissociation enthalpies in kJ/mol, ±2 kJ/mol)

2-silylpyridine ([SiH3]c1ccccn1) + methane (C) → Cc1cccnc1[SiH3] + hydrogen ([H][H]); broken C-H in 2-silylpyridine ([SiH3]c1ccccn1) 470.0, C-H in methane (C) 438.0; formed C-C in Cc1cccnc1[SiH3] 429.3, H-H in hydrogen ([H][H]) 435.4; ΔH 908.0 - 864.7 = 43.3 kJ/mol

NCOC[N+](=O)[O-] + hydrogen peroxide (OO) → O=[N+]([O-])COCO + hydroxylamine (NO); broken C-N in NCOC[N+](=O)[O-] 381.3, O-O in hydrogen peroxide (OO) 209.5; formed C-O in O=[N+]([O-])COCO 420.9, N-O in hydroxylamine (NO) 265.9; ΔH 590.8 - 686.8 = -96.0 kJ/mol